Calculated bond dissociation enthalpies (gas phase, 298.15 K, from a machine-learned potential, ±3 kJ/mol):

**COC(=O)C[Si](C)(c1nnon1)C(NO)B(O)O**

| bond | radicals formed | bond dissociation enthalpy (kJ/mol) |
| --- | --- | --- |
| C-O | [CH3] + C[Si](CC([O])=O)(c1nnon1)C(NO)B(O)O | 379 |
| C-O | C[O] + C[Si](C[C]=O)(c1nnon1)C(NO)B(O)O | 435 |
| C-C | CO[C]=O + [CH2][Si](C)(c1nnon1)C(NO)B(O)O | 412 |
| C-Si | [CH2]C(=O)OC + C[Si](c1nnon1)C(NO)B(O)O | 391 |
| C-Si | COC(=O)C[Si](c1nnon1)C(NO)B(O)O + [CH3] | 387 |
| C-Si | COC(=O)C[Si](C)C(NO)B(O)O + [c]1nnon1 | 495 |
| C-Si | COC(=O)C[Si](C)c1nnon1 + ON[CH]B(O)O | 354 |
| C-N | COC(=O)C[Si](C)([CH]B(O)O)c1nnon1 + [NH]O | 280 |
| N-O | COC(=O)C[Si](C)(c1nnon1)C([NH])B(O)O + [OH] | 256 |
| C-B | COC(=O)C[Si](C)([CH]NO)c1nnon1 + O[B]O | 393 |
| B-O | COC(=O)C[Si](C)(c1nnon1)C([B]O)NO + [OH] | 624 |
| C-H | [CH2]OC(=O)C[Si](C)(c1nnon1)C(NO)B(O)O + [H] | 421 |
| C-H | COC(=O)[CH][Si](C)(c1nnon1)C(NO)B(O)O + [H] | 414 |
| C-H | [CH2][Si](CC(=O)OC)(c1nnon1)C(NO)B(O)O + [H] | 424 |
| C-H | COC(=O)C[Si](C)([C](NO)B(O)O)c1nnon1 + [H] | 378 |
| N-H | COC(=O)C[Si](C)(c1nnon1)C([N]O)B(O)O + [H] | 338 |
| O-H | COC(=O)C[Si](C)(c1nnon1)C(N[O])B(O)O + [H] | 303 |
| O-H | COC(=O)C[Si](C)(c1nnon1)C(NO)B([O])O + [H] | 498 |

**COC(=O)Cc1cncc(O)c1**

| bond | radicals formed | bond dissociation enthalpy (kJ/mol) |
| --- | --- | --- |
| C-O | [CH3] + [O]C(=O)Cc1cncc(O)c1 | 368 |
| C-O | C[O] + O=[C]Cc1cncc(O)c1 | 419 |
| C-C | CO[C]=O + [CH2]c1cncc(O)c1 | 338 |
| C-C | [CH2]C(=O)OC + Oc1c[c]cnc1 | 412 |
| C-O | COC(=O)Cc1c[c]cnc1 + [OH] | 465 |
| C-H | [CH2]OC(=O)Cc1cncc(O)c1 + [H] | 417 |
| C-H | COC(=O)[CH]c1cncc(O)c1 + [H] | 350 |
| C-H | COC(=O)Cc1[c]ncc(O)c1 + [H] | 454 |
| C-H | COC(=O)Cc1cn[c]c(O)c1 + [H] | 445 |
| O-H | COC(=O)Cc1cncc([O])c1 + [H] | 370 |
| C-H | COC(=O)Cc1[c]c(O)cnc1 + [H] | 475 |